Geometry (computed, isolated molecules, Å, at the energy minimum)

22
C8H8N2O4
C 0.2687 -1.2156 3.1132
H -0.2873 1.7308 -5.2637
O -0.8693 -1.0127 3.4215
C -0.0719 0.8122 -4.7315
H 0.9572 0.5021 -4.8925
H 0.8118 -2.4021 4.7786
H 1.7122 -2.7647 3.2798
N 0.3167 -0.3113 -0.1931
C -0.0519 0.0897 -2.5296
H 2.0909 -1.3115 4.1909
H -1.9951 2.5634 0.6753
N -1.1195 1.4771 -0.8400
O 0.8346 -0.7721 1.9450
O -0.2883 1.1139 -3.3486
O 0.3169 -0.9987 -2.8797
H -0.7377 0.0148 -5.0504
C 0.1006 -0.0122 1.0698
C -1.3272 1.7420 0.4542
C -0.3052 0.4590 -1.0875
C 1.2840 -1.9808 3.8992
H -0.9091 1.2508 2.5130
C -0.7312 1.0260 1.4760
SMILES: COC(=O)c1nccc(OC(C)=O)n1

27
C12H11ClN2O
H -5.5927 -0.5189 1.9197
C 3.7930 -0.9911 0.2703
C -2.4233 -0.5428 1.2301
H -2.2733 -1.6255 1.1441
H 1.7612 -1.2131 0.9231
N -0.3038 -0.1197 0.2029
C 0.4598 0.4792 -0.7159
H 4.2015 -1.6981 0.9768
H -4.4913 -1.9102 2.0286
H 4.8129 1.0633 -2.2299
C -2.1681 0.9942 -0.7692
C -1.2861 1.5623 -1.6757
Cl 6.3323 -0.6799 -0.5911
N 0.0224 1.3185 -1.6633
C 2.7766 0.8328 -1.5720
O -3.7783 -0.2071 1.0887
C -4.5635 -0.8205 2.0870
C 1.9119 0.1925 -0.6827
C -1.6105 0.1415 0.1725
H -3.2265 1.1956 -0.7836
H -4.2495 -0.5002 3.0842
H 2.3699 1.5368 -2.2820
C 4.6350 -0.3422 -0.6235
C 2.4326 -0.7194 0.2371
H -2.0428 -0.2378 2.2124
C 4.1389 0.5703 -1.5454
H -1.6383 2.2397 -2.4434
SMILES: COCc1ccnc(-c2ccc(Cl)cc2)n1